Calculated bond dissociation enthalpies of COCC(F)Cl (gas phase, 298.15 K, from a machine-learned potential, ±1.8 kJ/mol)

bond: radicals formed | bond dissociation enthalpy (kJ/mol)
C-O: methyl radical, [CH3] + [O]CC(F)Cl | 352
C-O: methoxy radical, C[O] + [CH2]C(F)Cl | 354
C-C: [CH2]OC + F[CH]Cl | 365
C-F: COC[CH]Cl + fluorine atom, [F] | 467
C-Cl: COC[CH]F + chlorine atom, [Cl] | 357
C-H: [CH2]OCC(F)Cl + hydrogen atom, [H] | 405
C-H: CO[CH]C(F)Cl + hydrogen atom, [H] | 395
C-H: COC[C](F)Cl + hydrogen atom, [H] | 413